Computed tautomers (gas phase, 298.15 K, machine-learned potential, ±0.4 kcal/mol)

tautomer A,tautomer B,ΔH (A to B) (kcal/mol),ΔG (A to B) (kcal/mol)
c1ncc2[nH]ccc2n1,c1cc2[nH]cncc-2n1,11.9,12.0
c1ncc2[nH]ccc2n1,c1cc2nc[nH]cc-2n1,12.0,12.1